Conformers, computed (gas phase, atoms numbered as in the SMILES, hydrogens last, machine-learned potential, ±0.4 kJ/mol)

C[C@@H](n1nccn1)[C@@]1(O)C[C@H](Cl)CC[C@]1(/C=N/O)NN:

conformer,shape,relative energy (kJ/mol)
1,C1-C2-N3-N4 71°; C1-C2-C8-O9 -60°; C2-C8-O9-H27 -46°; C14-C15-C16-N17 -142°; C16-N17-O18-H36 -177°; C2 on C8 axial; O9 on C8 equatorial; Cl12 on C11 equatorial; C16 on C15 equatorial; N19 on C15 axial; hydrogen bond O9-H···N4 1.99 Å,0.0
2,C1-C2-N3-N4 -102°; C1-C2-C8-O9 -63°; C2-C8-O9-H27 -37°; C14-C15-C16-N17 -3°; C16-N17-O18-H36 180°; C2 on C8 axial; O9 on C8 equatorial; Cl12 on C11 equatorial; C16 on C15 equatorial; N19 on C15 axial; hydrogen bond O9-H···N7 1.92 Å,6.8
3,C1-C2-N3-N4 29°; C1-C2-C8-O9 160°; C2-C8-O9-H27 47°; C14-C15-C16-N17 -12°; C16-N17-O18-H36 -180°; C2 on C8 axial; O9 on C8 equatorial; Cl12 on C11 equatorial; C16 on C15 equatorial; N19 on C15 axial; hydrogen bond O9-H···N7 2.00 Å,13.7
4,C1-C2-N3-N4 -135°; C1-C2-C8-O9 -56°; C2-C8-O9-H27 -71°; C14-C15-C16-N17 164°; C16-N17-O18-H36 177°; C2 on C8 axial; O9 on C8 equatorial; Cl12 on C11 equatorial; C16 on C15 equatorial; N19 on C15 axial; hydrogen bond O9-H···N17 2.07 Å; hydrogen bond N20-H···O9 2.07 Å,24.2

C[C@@H](n1nnc(C(N)=O)n1)S(=O)(=O)NCCO:

conformer,shape,relative energy (kJ/mol)
1,C1-C2-N3-N4 23°; N5-C6-C7-N8 -3°; C6-C7-N8-H22 178°; C1-C2-S11-O12 -72°; C2-S11-N14-C15 -81°; hydrogen bond O17-H···N10 2.01 Å,0.0
2,C1-C2-N3-N4 23°; N5-C6-C7-N8 1°; C6-C7-N8-H22 0°; C1-C2-S11-O12 -65°; C2-S11-N14-C15 -65°,14.8
3,C1-C2-N3-N4 -127°; N5-C6-C7-N8 4°; C6-C7-N8-H22 -177°; C1-C2-S11-O12 62°; C2-S11-N14-C15 -103°; hydrogen bond O17-H···O13 2.23 Å,14.9
4,C1-C2-N3-N4 21°; N5-C6-C7-N8 161°; C6-C7-N8-H22 180°; C1-C2-S11-O12 -75°; C2-S11-N14-C15 111°; hydrogen bond N8-H···O17 1.93 Å; hydrogen bond O17-H···N10 2.25 Å,15.2
5,C1-C2-N3-N4 52°; N5-C6-C7-N8 3°; C6-C7-N8-H22 -1°; C1-C2-S11-O12 61°; C2-S11-N14-C15 -102°,17.9

C[C@@H](n1nnc(NO)n1)[Si@@](C)(CO)CC=O:

conformer,shape,relative energy (kJ/mol)
1,C1-C2-N3-N4 -117°; N5-C6-N7-O8 -53°; C6-N7-O8-H22 109°; C1-C2-Si10-C11 -165°; C2-Si10-C12-O13 75°; hydrogen bond O13-H···O16 2.03 Å,0.0
2,C1-C2-N3-N4 33°; N5-C6-N7-O8 141°; C6-N7-O8-H22 117°; C1-C2-Si10-C11 70°; C2-Si10-C12-O13 -50°; hydrogen bond O13-H···N9 2.10 Å,1.1
3,C1-C2-N3-N4 -141°; N5-C6-N7-O8 -139°; C6-N7-O8-H22 -116°; C1-C2-Si10-C11 70°; C2-Si10-C12-O13 -53°; hydrogen bond O13-H···N4 2.20 Å,2.4
4,C1-C2-N3-N4 26°; N5-C6-N7-O8 -144°; C6-N7-O8-H22 -117°; C1-C2-Si10-C11 59°; C2-Si10-C12-O13 -39°; hydrogen bond O13-H···N9 2.07 Å,3.3
5,C1-C2-N3-N4 47°; N5-C6-N7-O8 53°; C6-N7-O8-H22 -109°; C1-C2-Si10-C11 155°; C2-Si10-C12-O13 55°; hydrogen bond O13-H···N4 2.13 Å,5.3

C[C@@]1(B(O)O)[C@@H](C(=O)OCO[C@H]2CCCSC2)O[C@@H](N)[C@@H]1C(=O)O:

conformer,shape,relative energy (kJ/mol)
1,C1-C2-B3-O4 89°; C2-B3-O4-H28 0°; C2-B3-O5-H29 176°; C2-C6-C7-O8 105°; C6-C7-O9-C10 180°; O11 on C12 equatorial,0.0
2,C1-C2-B3-O4 93°; C2-B3-O4-H28 1°; C2-B3-O5-H29 177°; C2-C6-C7-O8 101°; C6-C7-O9-C10 174°,8.1
3,C1-C2-B3-O4 -25°; C2-B3-O4-H28 -179°; C2-B3-O5-H29 179°; C2-C6-C7-O8 80°; C6-C7-O9-C10 -178°; O11 on C12 axial,35.1
4,C1-C2-B3-O4 -175°; C2-B3-O4-H28 -179°; C2-B3-O5-H29 178°; C2-C6-C7-O8 78°; C6-C7-O9-C10 174°; O11 on C12 axial,40.7
5,C1-C2-B3-O4 -122°; C2-B3-O4-H28 4°; C2-B3-O5-H29 0°; C2-C6-C7-O8 -106°; C6-C7-O9-C10 165°; hydrogen bond O4-H···O23 1.87 Å,42.9

C[C@@]1(B(O)O)[C@@H](C(=O)OCO[C@H]2CCCSC2)O[C@H](N)[C@@H]1C(=O)O:

conformer,shape,relative energy (kJ/mol)
1,C1-C2-B3-O4 -161°; C2-B3-O4-H28 -1°; C2-B3-O5-H29 177°; C2-C6-C7-O8 79°; C6-C7-O9-C10 -180°; O11 on C12 equatorial; hydrogen bond O4-H···N20 1.78 Å; hydrogen bond N20-H···O23 2.24 Å,0.0
2,C1-C2-B3-O4 0°; C2-B3-O4-H28 180°; C2-B3-O5-H29 -179°; C2-C6-C7-O8 78°; C6-C7-O9-C10 -177°; O11 on C12 axial; hydrogen bond N20-H···O5 2.20 Å,22.8
3,C1-C2-B3-O4 -18°; C2-B3-O4-H28 -179°; C2-B3-O5-H29 176°; C2-C6-C7-O8 120°; C6-C7-O9-C10 -172°; O11 on C12 axial; hydrogen bond N20-H···O23 2.19 Å,28.1
4,C1-C2-B3-O4 96°; C2-B3-O4-H28 -175°; C2-B3-O5-H29 179°; C2-C6-C7-O8 -96°; C6-C7-O9-C10 -170°; O11 on C12 equatorial; hydrogen bond N20-H···O23 2.22 Å,32.3

C[C@@]1(B(O)O)CC[C@@H](/N=N/[C@@H](O)c2nnoc2C#N)[C@]1(C)N:

conformer,shape,relative energy (kJ/mol)
1,C1-C2-B3-O4 76°; C2-B3-O4-H26 -176°; C2-B3-O5-H27 -2°; C7-C8-N9-N10 -111°; N9-N10-C11-O12 5°; hydrogen bond O5-H···N22 1.82 Å; hydrogen bond O12-H···N9 1.90 Å,0.0
2,C1-C2-B3-O4 160°; C2-B3-O4-H26 -180°; C2-B3-O5-H27 -6°; C7-C8-N9-N10 -136°; N9-N10-C11-O12 5°; hydrogen bond O12-H···N9 1.89 Å,25.6
3,C1-C2-B3-O4 155°; C2-B3-O4-H26 179°; C2-B3-O5-H27 -178°; C7-C8-N9-N10 -121°; N9-N10-C11-O12 -133°,47.9
4,C1-C2-B3-O4 156°; C2-B3-O4-H26 179°; C2-B3-O5-H27 -178°; C7-C8-N9-N10 -119°; N9-N10-C11-O12 135°,49.1
5,C1-C2-B3-O4 158°; C2-B3-O4-H26 179°; C2-B3-O5-H27 -178°; C7-C8-N9-N10 -139°; N9-N10-C11-O12 130°,54.8